Distorted molecules: calculated forces (hartree/bohr, ±0.00018) and positions (bohr); atoms in the order of the SMILES, hydrogens last

CC(=O)N[C@@H](Cl)C[SiH3]

Energy above the relaxed shape: 0.0334 hartree

Forces:
C1 0.0383 0.0090 0.0325
C2 -0.0356 0.0227 -0.0150
O3 0.0016 0.0111 0.0298
N4 0.0137 -0.0129 -0.0399
C5 -0.0258 -0.0021 0.0311
Cl6 -0.0076 -0.0062 0.0045
C7 0.1050 0.0235 -0.0195
Si8 -0.0198 0.0110 -0.0690
H9 -0.0064 -0.0045 -0.0032
H10 -0.0004 -0.0182 -0.0098
H11 -0.0093 -0.0017 -0.0168
H12 0.0072 -0.0070 -0.0049
H13 0.0027 0.0073 0.0004
H14 -0.0104 0.0109 0.0053
H15 -0.0488 -0.0433 0.0171
H16 -0.0061 0.0149 0.0225
H17 0.0005 -0.0010 0.0065
H18 0.0011 -0.0133 0.0286

Positions:
C1 -5.302 1.764 -2.983
C2 -2.682 0.354 -2.743
O3 -1.907 -0.974 -4.476
N4 -1.499 0.844 -0.450
C5 1.103 -0.015 -0.274
Cl6 3.380 2.248 -1.495
C7 1.472 -0.551 2.530
Si8 4.980 -1.877 3.322
H9 -6.679 0.777 -1.843
H10 -5.147 3.721 -2.161
H11 -5.745 1.877 -4.928
H12 -2.154 2.302 0.612
H13 1.239 -1.721 -1.428
H14 1.396 1.121 3.669
H15 0.461 -2.008 3.222
H16 5.664 -3.719 1.082
H17 6.847 0.184 3.201
H18 4.857 -3.239 5.584

CN(/C=C\c1ccc(Cl)cc1)CP(C)C

Energy above the relaxed shape: 0.0625 hartree

Forces:
C1 0.0327 -0.0424 -0.0287
N2 -0.0812 0.1101 0.0279
C3 -0.0351 -0.0099 -0.0378
C4 0.0247 0.0044 0.0379
C5 0.0324 0.0342 -0.0462
C6 0.0096 -0.0423 0.0467
C7 -0.0372 0.0450 -0.0359
C8 -0.0943 0.0059 -0.0097
Cl9 0.0329 -0.0324 0.0279
C10 0.0253 0.0077 -0.0082
C11 0.0722 -0.0058 0.0082
C12 0.0363 0.0172 -0.0163
P13 -0.0019 0.0298 0.0128
C14 0.0491 -0.0134 -0.0153
C15 -0.0144 -0.0063 -0.0511
H16 0.0065 0.0048 0.0108
H17 0.0090 -0.0099 0.0080
H18 -0.0013 -0.0144 0.0044
H19 0.0169 -0.0265 0.0046
H20 -0.0082 -0.0107 -0.0051
H21 0.0035 0.0128 -0.0121
H22 0.0156 0.0043 -0.0050
H23 0.0027 -0.0113 0.0111
H24 -0.0588 -0.0122 0.0082
H25 0.0095 -0.0327 0.0060
H26 -0.0086 0.0012 -0.0053
H27 -0.0189 -0.0015 0.0233
H28 -0.0033 -0.0024 -0.0017
H29 -0.0258 -0.0051 -0.0115
H30 0.0126 -0.0350 0.0062
H31 0.0085 0.0421 0.0299
H32 -0.0110 -0.0053 0.0160

Positions:
C1 0.567 -2.039 -2.980
N2 -0.859 0.059 -2.738
C3 0.003 2.462 -1.825
C4 2.234 3.020 -0.834
C5 3.883 1.265 0.646
C6 6.518 1.650 0.348
C7 8.353 0.086 1.724
C8 7.504 -1.797 3.210
Cl9 9.404 -3.651 4.787
C10 4.757 -2.173 3.394
C11 3.007 -0.671 2.134
C12 -3.730 -0.131 -2.679
P13 -4.985 -1.427 0.275
C14 -4.905 1.638 2.172
C15 -8.312 -1.280 -0.637
H16 -0.102 -3.123 -4.670
H17 0.450 -3.286 -1.371
H18 2.490 -1.341 -3.357
H19 -1.304 4.090 -2.355
H20 2.800 5.013 -0.620
H21 7.230 3.160 -0.745
H22 10.316 0.456 1.620
H23 3.997 -3.691 4.468
H24 1.131 -0.986 2.279
H25 -4.516 1.850 -3.145
H26 -4.136 -1.487 -4.169
H27 -5.823 1.296 3.896
H28 -5.643 3.281 1.181
H29 -2.858 2.051 2.736
H30 -8.935 0.687 -1.387
H31 -8.748 -2.949 -2.110
H32 -9.457 -1.646 0.969

CC(=O)CCC(O)(O)[S@@](C)=O

Energy above the relaxed shape: 0.0109 hartree

Forces:
C1 0.0064 0.0164 0.0336
C2 0.0207 -0.0022 -0.0440
O3 0.0095 0.0025 0.0260
C4 -0.0317 -0.0195 0.0237
C5 0.0163 -0.0120 -0.0032
C6 -0.0155 -0.0261 -0.0131
O7 0.0077 0.0168 0.0211
O8 0.0047 0.0135 -0.0061
S9 -0.0069 0.0051 -0.0152
C10 -0.0002 0.0237 0.0186
O11 0.0078 -0.0073 0.0053
H12 -0.0014 -0.0138 -0.0080
H13 -0.0091 -0.0012 -0.0072
H14 -0.0025 -0.0008 -0.0004
H15 0.0046 -0.0099 -0.0079
H16 -0.0047 0.0246 -0.0099
H17 0.0047 0.0048 0.0004
H18 -0.0068 0.0109 -0.0061
H19 -0.0042 -0.0037 -0.0084
H20 0.0023 -0.0043 0.0055
H21 -0.0031 -0.0013 -0.0015
H22 -0.0035 -0.0091 -0.0049
H23 0.0049 -0.0072 0.0019

Positions:
C1 5.937 -0.894 -3.858
C2 3.917 -0.828 -1.740
O3 4.488 -0.578 0.435
C4 1.308 -1.110 -2.643
C5 -0.654 -1.790 -0.555
C6 -1.405 0.475 1.057
O7 0.355 1.194 2.734
O8 -2.279 2.433 -0.412
S9 -4.314 -0.622 2.830
C10 -4.412 1.985 4.859
O11 -6.370 -0.071 0.914
H12 6.064 -2.769 -4.586
H13 7.766 -0.414 -2.970
H14 5.512 0.428 -5.370
H15 1.200 -2.509 -4.107
H16 0.725 0.577 -3.537
H17 -2.362 -2.587 -1.428
H18 0.165 -3.298 0.669
H19 2.035 0.549 2.370
H20 -4.052 2.112 -0.834
H21 -6.175 1.898 5.904
H22 -4.283 3.797 3.858
H23 -2.879 1.997 6.212

O=C(O)[SiH2]CS

Energy above the relaxed shape: 0.0298 hartree

Forces:
O1 0.0729 -0.0452 -0.0486
C2 -0.0452 0.0213 0.0197
O3 -0.0743 -0.0195 -0.0466
Si4 0.0211 -0.0128 -0.0114
C5 -0.0183 -0.0232 0.0106
S6 0.0021 0.0143 0.0039
H7 0.0403 0.0407 0.0701
H8 -0.0092 -0.0064 0.0168
H9 -0.0048 0.0220 -0.0054
H10 0.0101 0.0031 -0.0251
H11 0.0082 0.0066 0.0223
H12 -0.0029 -0.0009 -0.0063

Positions:
O1 -0.673 -1.597 -3.206
C2 -1.799 -0.417 -1.733
O3 -4.271 -0.251 -2.058
Si4 -0.596 1.412 1.105
C5 2.826 0.601 1.289
S6 3.354 -2.801 1.913
H7 -4.959 -1.297 -3.772
H8 -2.021 0.762 3.283
H9 -0.819 4.033 0.577
H10 3.895 1.251 -0.259
H11 3.605 1.592 2.844
H12 2.198 -3.651 -0.140